Proton affinities of C=Cc1snnc1F (calculated, isolated molecules, 298.15 K, from a machine-learned potential, ±1.9 kJ/mol)

| ion formed | atom | proton affinity (kJ/mol) |
| --- | --- | --- |
| C=Cc1sn[nH+]c1F | N | 843 |
| C=Cc1s[nH+]nc1F | N | 836 |